Enthalpies of isomers, calculated (gas phase, 298.15 K)

C9H11NO2 (±0.02 eV)

isomer	enthalpy above the lowest of these (eV)
CC(C)c1cccnc1C(=O)O	0.000
CCc1ncccc1C(=O)OC	0.494
CC(=O)c1cc(C)nc(CO)c1	0.610

C12H21F2NO (±0.03 eV)

isomer	enthalpy above the lowest of these (eV)
CCO[C@]12CCC[C@@H](C(F)F)C[C@H]1CCN2	0.000
OCC[C@H]1CCC[C@@H](C(F)F)[C@H]2CNC[C@H]12	0.313

C15H25F2N3O3 (±0.04 eV)

isomer	enthalpy above the lowest of these (eV)
CC(C)[C@H]1C[C@H](Oc2[nH]ccc2N(C)C)CN[C@H](OC(F)F)O1	0.000
C=C[C@H]1[C@H](/C=N/O)CCN(C(=O)O)C[C@@]1(NC(F)F)C(C)(C)C	0.510

C10H14F4N2O (±0.012 eV)

isomer	enthalpy above the lowest of these (eV)
C=C[C@]12C[C@@H](C(F)(F)C(F)F)[C@@]1(OC)CNN2	0.000
C=C[C@]12C[C@H](C(F)(F)C(F)F)[C@@]1(OC)CNN2	0.174
C=C[C@]12C[C@@H](C(F)(F)C(F)F)[C@]1(OC)CNN2	1.446
C=C[C@]12C[C@H](C(F)(F)C(F)F)[C@]1(OC)CNN2	1.702

C14H15ClO (±0.011 eV)

isomer	enthalpy above the lowest of these (eV)
C=CO[C@H](/C=C/c1ccc(Cl)cc1)C(=C)C	0.000
C=CO[C@H](/C=C\c1ccc(Cl)cc1)C(=C)C	0.054

C7H12 (±0.007 eV)

isomer	enthalpy above the lowest of these (eV)
C/C=C/C1CCC1	0.000
C/C=C\C1CCC1	0.056

C8H14O3S2 (±0.01 eV)

isomer	enthalpy above the lowest of these (eV)
C=C[C@H](OC/C=C/S(C)(=O)=O)SC	0.000
C=C[C@H](OC/C=C\S(C)(=O)=O)SC	0.138

C13H19N (±0.03 eV)

isomer	enthalpy above the lowest of these (eV)
NC[C@H]1CC[C@@H](Cc2ccccc2)C1	0.000
CC(C)(C)C(=N)CCc1ccccc1	0.054
c1ccc(CC[C@H]2CCCNC2)cc1	0.063
c1cncc(CCCC2CCCC2)c1	0.112
CCN1CCC(c2ccccc2)CC1	0.138
c1ccc(CCCN2CCCC2)cc1	0.351
CC(C)C/N=C/CCc1ccccc1	0.354
CC(C)(C)C/C=N/Cc1ccccc1	0.366